## Vibrations (computed, gas phase, harmonic)

### F/C=C/CC(F)(F)F, C4H4F4

Vibrational wavenumbers, cm⁻¹: 68, 70, 160, 280, 299, 356, 377, 520, 543, 611, 665, 825, 864, 919, 947, 1082, 1148, 1179, 1192, 1270, 1306, 1321, 1355, 1410, 1478, 1739, 3071, 3127, 3204, 3212
Zero-point energy: 2.145 eV
Entropy at 298.15 K (vibrations below 60 cm^-1 counted as 60): 368.9 J/(mol K)
Rotational constants (GHz): 4.762, 0.937, 0.934

### F/C=C\CCF, C4H6F2

Vibrational wavenumbers, cm⁻¹: 41, 118, 215, 256, 408, 570, 664, 782, 846, 902, 935, 1026, 1072, 1107, 1137, 1236, 1266, 1297, 1360, 1417, 1430, 1481, 1523, 1729, 3053, 3063, 3110, 3122, 3202, 3237
Zero-point energy: 2.579 eV
Entropy at 298.15 K (vibrations below 60 cm^-1 counted as 60): 337.5 J/(mol K)
Rotational constants (GHz): 9.892, 1.618, 1.499